**Calculated conformers (gas phase, atoms numbered as in the SMILES, hydrogens last, from a machine-learned potential, ±0.1 kcal/mol)**

CO[C@](O)(C[C@H]1CO1)[C@@H]1CO1:

| conformer | shape | ΔE (kcal/mol) |
| --- | --- | --- |
| 1 | C1-O2-C3-O4 -56°; O2-C3-O4-H15 -84°; O2-C3-C5-C6 68°; C3-C5-C6-C7 -33°; O2-C3-C9-C10 -113°; hydrogen bond O4-H···O8 1.84 Å | 0.00 |
| 2 | C1-O2-C3-O4 -54°; O2-C3-O4-H15 -115°; O2-C3-C5-C6 170°; C3-C5-C6-C7 -138°; O2-C3-C9-C10 -109°; hydrogen bond O4-H···O8 1.97 Å | 0.92 |
| 3 | C1-O2-C3-O4 55°; O2-C3-O4-H15 72°; O2-C3-C5-C6 -55°; C3-C5-C6-C7 -146°; O2-C3-C9-C10 1°; hydrogen bond O4-H···O11 2.25 Å | 1.02 |
| 4 | C1-O2-C3-O4 -59°; O2-C3-O4-H15 158°; O2-C3-C5-C6 -55°; C3-C5-C6-C7 -148°; O2-C3-C9-C10 -89°; hydrogen bond O4-H···O11 2.09 Å | 1.44 |
| 5 | C1-O2-C3-O4 58°; O2-C3-O4-H15 131°; O2-C3-C5-C6 -50°; C3-C5-C6-C7 -148°; O2-C3-C9-C10 -69°; hydrogen bond O4-H···O11 1.95 Å | 2.13 |

CO[C@](O)(C[C@@H]1CO1)[C@@H]1CO1:

| conformer | shape | ΔE (kcal/mol) |
| --- | --- | --- |
| 1 | C1-O2-C3-O4 -55°; O2-C3-O4-H15 -86°; O2-C3-C5-C6 57°; C3-C5-C6-C7 132°; O2-C3-C9-C10 -114°; hydrogen bond O4-H···O8 1.94 Å | 0.00 |
| 2 | C1-O2-C3-O4 -36°; O2-C3-O4-H15 -82°; O2-C3-C5-C6 57°; C3-C5-C6-C7 132°; O2-C3-C9-C10 33°; hydrogen bond O4-H···O8 1.96 Å | 2.10 |
| 3 | C1-O2-C3-O4 58°; O2-C3-O4-H15 67°; O2-C3-C5-C6 -53°; C3-C5-C6-C7 158°; O2-C3-C9-C10 5° | 2.52 |
| 4 | C1-O2-C3-O4 58°; O2-C3-O4-H15 70°; O2-C3-C5-C6 -52°; C3-C5-C6-C7 -97°; O2-C3-C9-C10 3° | 2.59 |

CO[C@](O)(C[C@H]1CO1)OC(C)=O:

| conformer | shape | ΔE (kcal/mol) |
| --- | --- | --- |
| 1 | C1-O2-C3-O4 -50°; O2-C3-O4-H16 172°; O2-C3-C5-C6 63°; C3-C5-C6-C7 94°; O2-C3-O9-C10 -169°; hydrogen bond O4-H···O12 1.90 Å | 0.00 |
| 2 | C1-O2-C3-O4 179°; O2-C3-O4-H16 56°; O2-C3-C5-C6 56°; C3-C5-C6-C7 96°; O2-C3-O9-C10 -69°; hydrogen bond O4-H···O12 1.98 Å | 1.61 |
| 3 | C1-O2-C3-O4 177°; O2-C3-O4-H16 56°; O2-C3-C5-C6 173°; C3-C5-C6-C7 93°; O2-C3-O9-C10 -70°; hydrogen bond O4-H···O12 1.96 Å | 1.71 |
| 4 | C1-O2-C3-O4 57°; O2-C3-O4-H16 62°; O2-C3-C5-C6 -53°; C3-C5-C6-C7 -157°; O2-C3-O9-C10 -71°; hydrogen bond O4-H···O12 1.90 Å | 1.85 |
| 5 | C1-O2-C3-O4 -51°; O2-C3-O4-H16 -100°; O2-C3-C5-C6 74°; C3-C5-C6-C7 -25°; O2-C3-O9-C10 -178°; hydrogen bond O4-H···O8 1.84 Å | 1.92 |

CO[C@](O)(C[C@@H]1CO1)S(C)(=O)=O:

| conformer | shape | ΔE (kcal/mol) |
| --- | --- | --- |
| 1 | C1-O2-C3-O4 64°; O2-C3-O4-H16 71°; O2-C3-C5-C6 -56°; C3-C5-C6-C7 143°; O2-C3-S9-C10 29°; hydrogen bond O4-H···O12 2.10 Å | 0.00 |
| 2 | C1-O2-C3-O4 -52°; O2-C3-O4-H16 -88°; O2-C3-C5-C6 59°; C3-C5-C6-C7 130°; O2-C3-S9-C10 -93°; hydrogen bond O4-H···O8 1.91 Å | 0.34 |
| 3 | C1-O2-C3-O4 60°; O2-C3-O4-H16 73°; O2-C3-C5-C6 -46°; C3-C5-C6-C7 -102°; O2-C3-S9-C10 32°; hydrogen bond O4-H···O12 2.07 Å | 0.53 |
| 4 | C1-O2-C3-O4 -38°; O2-C3-O4-H16 -98°; O2-C3-C5-C6 63°; C3-C5-C6-C7 132°; O2-C3-S9-C10 42°; hydrogen bond O4-H···O8 1.91 Å | 1.48 |
| 5 | C1-O2-C3-O4 -38°; O2-C3-O4-H16 85°; O2-C3-C5-C6 -69°; C3-C5-C6-C7 136°; O2-C3-S9-C10 30°; hydrogen bond O4-H···O12 2.07 Å | 1.88 |

CO[C@](O)(C[C@H]1CO1)c1ccco1:

| conformer | shape | ΔE (kcal/mol) |
| --- | --- | --- |
| 1 | C1-O2-C3-O4 -61°; O2-C3-O4-H17 -77°; O2-C3-C5-C6 66°; C3-C5-C6-C7 -36°; O2-C3-C9-C10 -127°; hydrogen bond O4-H···O8 1.86 Å | 0.00 |
| 2 | C1-O2-C3-O4 -60°; O2-C3-O4-H17 -112°; O2-C3-C5-C6 172°; C3-C5-C6-C7 -140°; O2-C3-C9-C10 -126°; hydrogen bond O4-H···O8 2.04 Å | 0.88 |
| 3 | C1-O2-C3-O4 -65°; O2-C3-O4-H17 -58°; O2-C3-C5-C6 -178°; C3-C5-C6-C7 97°; O2-C3-C9-C10 -122° | 2.13 |
| 4 | C1-O2-C3-O4 -64°; O2-C3-O4-H17 -66°; O2-C3-C5-C6 58°; C3-C5-C6-C7 92°; O2-C3-C9-C10 -124° | 2.58 |
| 5 | C1-O2-C3-O4 -50°; O2-C3-O4-H17 -149°; O2-C3-C5-C6 -176°; C3-C5-C6-C7 -132°; O2-C3-C9-C10 29°; hydrogen bond O4-H···O8 1.98 Å | 3.01 |

CO[C@](O)(C[C@@H]1CO1)c1ccco1:

| conformer | shape | ΔE (kcal/mol) |
| --- | --- | --- |
| 1 | C1-O2-C3-O4 -60°; O2-C3-O4-H17 -80°; O2-C3-C5-C6 54°; C3-C5-C6-C7 131°; O2-C3-C9-C10 -126°; hydrogen bond O4-H···O8 1.96 Å | 0.00 |
| 2 | C1-O2-C3-O4 -45°; O2-C3-O4-H17 -85°; O2-C3-C5-C6 59°; C3-C5-C6-C7 132°; O2-C3-C9-C10 19°; hydrogen bond O4-H···O8 1.94 Å | 2.21 |
| 3 | C1-O2-C3-O4 -66°; O2-C3-O4-H17 -58°; O2-C3-C5-C6 -178°; C3-C5-C6-C7 -93°; O2-C3-C9-C10 -119° | 3.49 |
| 4 | C1-O2-C3-O4 -67°; O2-C3-O4-H17 -55°; O2-C3-C5-C6 179°; C3-C5-C6-C7 155°; O2-C3-C9-C10 -124° | 3.52 |